## Calculated geometry (gas phase, Å, at the energy minimum)

### N[C@H](Oc1ccccc1)c1ccccc1, C13H13NO

28
C13H13NO
H 1.11 4.06 -1.91
H 1.99 -0.09 0.32
H 2.01 -1.02 -2.43
C 0.67 0.78 -1.15
C -0.91 -0.44 2.90
H -1.01 0.44 3.53
H -2.38 1.61 -2.35
C -0.06 -1.47 0.90
H -0.56 -3.53 0.63
C 1.47 -0.38 -0.60
C -0.66 0.64 -1.53
C -0.67 -2.67 1.28
C -0.72 2.96 -2.19
H -1.86 -3.68 2.73
C 0.61 3.10 -1.81
H 0.25 0.60 1.43
O 0.63 -1.50 -0.27
H -1.26 3.80 -2.60
C -1.40 -2.74 2.45
N 2.45 -0.79 -1.55
C -0.19 -0.34 1.72
C 1.30 2.02 -1.29
H 2.95 -1.60 -1.22
C -1.35 1.73 -2.06
H -1.15 -0.31 -1.41
H 2.34 2.12 -1.00
H -2.08 -1.69 4.20
C -1.52 -1.63 3.28

Rotational constants (GHz): 1.127, 0.384, 0.332

### COC(=O)[C@H]1S[C@H]1C(F)F, C5H6F2O2S

16
C5H6F2O2S
H -0.67 0.62 -2.95
O -1.27 -0.55 -1.34
C 1.36 1.00 1.63
C -0.18 -0.42 -0.58
C 0.22 0.09 1.94
O 0.92 -0.19 -1.01
F 2.07 1.20 2.77
H -0.36 0.42 2.79
F 0.86 2.21 1.25
C -1.04 -0.38 -2.75
H -1.61 -0.73 1.03
H -0.31 -1.11 -3.09
C -0.55 -0.60 0.86
H 2.03 0.64 0.85
S 0.51 -1.68 1.85
H -2.00 -0.54 -3.22

Rotational constants (GHz): 1.799, 0.760, 0.602

### C=C[C@H](C=O)/C=C\CO, C7H10O2

19
C7H10O2
H 0.02 -1.48 2.96
H 0.24 -0.03 -2.75
C -1.83 -0.08 -2.43
C 0.53 1.61 -0.45
C 0.80 -0.79 -0.11
H -2.65 -0.02 -1.73
C 0.45 -0.63 2.43
H -0.22 1.13 1.94
C -0.57 0.04 -2.02
O -0.59 0.32 2.32
H -1.05 0.29 0.05
H 1.26 -0.26 3.06
H 1.37 -1.28 -0.89
H 1.12 1.95 -1.32
H 1.80 -1.91 1.31
C -0.17 0.27 -0.60
H -2.07 -0.25 -3.47
O 0.51 2.27 0.56
C 1.05 -1.14 1.15

Rotational constants (GHz): 2.297, 1.114, 0.956

### FC(F)(F)[C@H]1NCC[C@H]2CCC[C@H]21, C9H14F3N

27
C9H14F3N
H 0.48 -1.52 -1.48
C 1.61 0.33 2.20
H -0.68 1.65 0.52
H 1.79 0.28 -0.58
F 1.75 -0.36 3.34
F 1.03 1.49 2.52
C -0.47 1.72 -1.66
C -0.25 0.35 -2.33
N -0.47 -0.78 1.69
H -0.39 -1.18 2.61
F 2.85 0.62 1.76
C -1.39 -1.04 -0.55
H 0.82 2.38 -0.00
H -1.54 1.96 -1.62
C 0.85 -0.48 1.17
C -0.06 -0.62 -1.18
C -1.18 -1.70 0.80
H 0.01 2.52 -2.22
C 0.11 1.59 -0.23
H -0.61 -2.64 0.66
H 0.66 0.38 -2.93
H -1.92 -1.72 -1.22
H -2.03 -0.16 -0.40
H -2.13 -1.95 1.26
H 1.46 -1.39 1.05
H -1.07 0.07 -2.99
C 0.77 0.21 -0.19

Rotational constants (GHz): 1.343, 0.619, 0.504